Bond dissociation enthalpy by substituent (computed, gas phase, 298.15 K, ±2 kJ/mol):

substituent,molecule,product,bond dissociation enthalpy (kJ/mol)
formyl,COc1cc2cccc(C=O)c2[nH]1,COc1cc2[c]ccc(C=O)c2[nH]1 + [H],472.4
acetyl,COc1cc2cccc(C(C)=O)c2[nH]1,COc1cc2[c]ccc(C(C)=O)c2[nH]1 + [H],472.4
methoxycarbonyl,COC(=O)c1cccc2cc(OC)[nH]c12,COC(=O)c1cc[c]c2cc(OC)[nH]c12 + [H],472.4
carboxy,COc1cc2cccc(C(=O)O)c2[nH]1,COc1cc2[c]ccc(C(=O)O)c2[nH]1 + [H],472.5
H,COc1cc2ccccc2[nH]1,COc1cc2[c]cccc2[nH]1 + [H],472.8
carbamoyl,COc1cc2cccc(C(N)=O)c2[nH]1,COc1cc2[c]ccc(C(N)=O)c2[nH]1 + [H],472.9
aminomethyl,COc1cc2cccc(CN)c2[nH]1,COc1cc2[c]ccc(CN)c2[nH]1 + [H],473.0
hydroxymethyl,COc1cc2cccc(CO)c2[nH]1,COc1cc2[c]ccc(CO)c2[nH]1 + [H],473.2
methylthio,COc1cc2cccc(SC)c2[nH]1,COc1cc2[c]ccc(SC)c2[nH]1 + [H],473.3
methylsulfonyl,COc1cc2cccc(S(C)(=O)=O)c2[nH]1,COc1cc2[c]ccc(S(C)(=O)=O)c2[nH]1 + [H],473.4
cyclopropyl,COc1cc2cccc(C3CC3)c2[nH]1,COc1cc2[c]ccc(C3CC3)c2[nH]1 + [H],473.4
benzyl,COc1cc2cccc(Cc3ccccc3)c2[nH]1,COc1cc2[c]ccc(Cc3ccccc3)c2[nH]1 + [H],473.5
ethyl,CCc1cccc2cc(OC)[nH]c12,CCc1cc[c]c2cc(OC)[nH]c12 + [H],473.6
mercapto,COc1cc2cccc(S)c2[nH]1,COc1cc2[c]ccc(S)c2[nH]1 + [H],473.6
ethynyl,C#Cc1cccc2cc(OC)[nH]c12,C#Cc1cc[c]c2cc(OC)[nH]c12 + [H],473.7
isopropyl,COc1cc2cccc(C(C)C)c2[nH]1,COc1cc2[c]ccc(C(C)C)c2[nH]1 + [H],473.7
vinyl,C=Cc1cccc2cc(OC)[nH]c12,C=Cc1cc[c]c2cc(OC)[nH]c12 + [H],473.8
phenyl,COc1cc2cccc(-c3ccccc3)c2[nH]1,COc1cc2[c]ccc(-c3ccccc3)c2[nH]1 + [H],473.8
tert-butyl,COc1cc2cccc(C(C)(C)C)c2[nH]1,COc1cc2[c]ccc(C(C)(C)C)c2[nH]1 + [H],473.9
trifluoromethyl,COc1cc2cccc(C(F)(F)F)c2[nH]1,COc1cc2[c]ccc(C(F)(F)F)c2[nH]1 + [H],474.2
cyano,COc1cc2cccc(C#N)c2[nH]1,COc1cc2[c]ccc(C#N)c2[nH]1 + [H],474.2
nitro,COc1cc2cccc([N+](=O)[O-])c2[nH]1,COc1cc2[c]ccc([N+](=O)[O-])c2[nH]1 + [H],474.8
dimethylamino,COc1cc2cccc(N(C)C)c2[nH]1,COc1cc2[c]ccc(N(C)C)c2[nH]1 + [H],475.1
bromo,COc1cc2cccc(Br)c2[nH]1,COc1cc2[c]ccc(Br)c2[nH]1 + [H],475.2
chloro,COc1cc2cccc(Cl)c2[nH]1,COc1cc2[c]ccc(Cl)c2[nH]1 + [H],475.5
acetamido,COc1cc2cccc(NC(C)=O)c2[nH]1,COc1cc2[c]ccc(NC(C)=O)c2[nH]1 + [H],475.5
acetoxy,COc1cc2cccc(OC(C)=O)c2[nH]1,COc1cc2[c]ccc(OC(C)=O)c2[nH]1 + [H],475.8
amino,COc1cc2cccc(N)c2[nH]1,COc1cc2[c]ccc(N)c2[nH]1 + [H],476.1
methoxy,COc1cc2cccc(OC)c2[nH]1,COc1cc2[c]ccc(OC)c2[nH]1 + [H],476.6
fluoro,COc1cc2cccc(F)c2[nH]1,COc1cc2[c]ccc(F)c2[nH]1 + [H],476.8
hydroxy,COc1cc2cccc(O)c2[nH]1,COc1cc2[c]ccc(O)c2[nH]1 + [H],476.9